Conformers of C[Si](C)(C)C[C@@](N)(O)c1ccccc1 (calculated, gas phase, atoms numbered as in the SMILES, hydrogens last, from a machine-learned potential, ±0.1 kcal/mol)

conformer	shape	energy above the lowest (kcal/mol)
1	C1-Si2-C5-C6 -169°; Si2-C5-C6-N7 69°; C5-C6-N7-H26 59°; C5-C6-O8-H28 172°; C5-C6-C9-C10 -72°	0.00
2	C1-Si2-C5-C6 161°; Si2-C5-C6-N7 -74°; C5-C6-N7-H26 64°; C5-C6-O8-H28 174°; C5-C6-C9-C10 89°	0.32
3	C1-Si2-C5-C6 -74°; Si2-C5-C6-N7 180°; C5-C6-N7-H26 -87°; C5-C6-O8-H28 -155°; C5-C6-C9-C10 63°	0.73
4	C1-Si2-C5-C6 45°; Si2-C5-C6-N7 -72°; C5-C6-N7-H26 -90°; C5-C6-O8-H28 -161°; C5-C6-C9-C10 -110°	1.78
5	C1-Si2-C5-C6 -162°; Si2-C5-C6-N7 -55°; C5-C6-N7-H26 61°; C5-C6-O8-H28 -52°; C5-C6-C9-C10 80°	2.09